# Geometry and vibrations, computed (isolated molecules, Å, at the energy minimum)

## CC(=O)CC(=C=O)Cc1ccc(C#N)cc1, C13H11NO2

Vibrational wavenumbers, cm⁻¹: 18, 30, 38, 50, 62, 107, 121, 136, 147, 176, 252, 306, 322, 348, 382, 408, 425, 457, 497, 522, 548, 564, 598, 653, 667, 717, 751, 791, 833, 836, 846, 859, 868, 941, 978, 986, 994, 1041, 1045, 1125, 1186, 1187, 1198, 1215, 1222, 1235, 1247, 1305, 1324, 1351, 1356, 1397, 1431, 1442, 1457, 1474, 1487, 1490, 1546, 1613, 1659, 1779, 2182, 2280, 3014, 3044, 3054, 3071, 3107, 3114, 3166, 3180, 3184, 3208, 3209
Zero-point energy: 543 kJ/mol
Entropy at 298.15 K (vibrations below 60 cm^-1 counted as 60): 530.8 J/(mol K)
Rotational constants (GHz): 0.845, 0.304, 0.252

27
CC(=O)CC(=C=O)Cc1ccc(C#N)cc1
O 0.48 0.96 4.43
C 0.24 2.05 -0.27
C -0.17 1.64 -2.61
H -1.40 -1.04 2.53
H -0.99 -4.00 0.28
H -1.32 -0.35 0.92
H 1.64 -0.88 -1.23
H -1.68 -2.52 -0.42
H 2.13 1.22 1.58
C -1.36 -3.01 0.51
N -1.21 2.36 -4.87
H 2.17 -0.45 1.00
C 0.45 0.53 3.35
C 0.42 0.05 2.12
C 1.52 0.42 1.15
C 1.09 0.05 -1.30
C 0.95 0.86 -0.17
C 0.54 0.44 -2.52
O 0.88 -2.56 1.21
C -0.74 2.04 -3.86
H 0.11 2.67 0.60
H -0.86 3.38 -1.56
C -0.32 2.45 -1.48
H 0.65 -0.18 -3.40
C -0.72 -0.84 1.70
C -0.27 -2.19 1.15
H -2.23 -3.07 1.16

## O=C(/C=C(/O)[SiH3])Cc1ccc(F)cc1, C10H11FO2Si

Vibrational wavenumbers, cm⁻¹: 19, 27, 33, 100, 106, 150, 186, 270, 310, 331, 352, 386, 410, 422, 427, 450, 479, 523, 578, 615, 632, 646, 688, 701, 719, 742, 805, 831, 846, 850, 876, 896, 940, 957, 971, 980, 1007, 1023, 1036, 1100, 1123, 1178, 1200, 1222, 1232, 1267, 1302, 1318, 1326, 1345, 1422, 1450, 1482, 1551, 1592, 1644, 1658, 1702, 2098, 2274, 2292, 3064, 3127, 3181, 3185, 3198, 3217, 3217, 3762
Zero-point energy: 485 kJ/mol
Entropy at 298.15 K (vibrations below 60 cm^-1 counted as 60): 484.7 J/(mol K)
Rotational constants (GHz): 1.209, 0.275, 0.269

25
O=C(/C=C(/O)[SiH3])Cc1ccc(F)cc1
H 2.47 -2.31 -3.06
H -1.15 -2.42 -3.51
C 0.27 0.53 2.42
C 1.11 -1.80 -1.86
H 0.62 -0.38 2.90
H 1.52 1.83 3.61
C -0.68 0.45 1.41
C 0.79 1.76 2.83
C 0.33 2.90 2.21
H -0.90 -1.67 1.61
H -0.36 -0.06 -3.58
C -1.22 -0.88 0.93
H -1.85 1.58 0.00
C 0.69 -1.61 -0.60
C -0.68 -1.16 -0.45
C -0.62 2.87 1.20
H -2.30 -0.86 0.87
H -0.95 3.79 0.74
Si -0.04 -1.47 -3.34
C -1.12 1.63 0.80
H 0.95 -1.83 -4.42
H 1.32 -1.78 0.27
F 0.82 4.09 2.59
O 2.36 -2.23 -2.10
O -1.38 -0.97 -1.45

## O=C(/C=C(\O)[SiH3])Cc1ccc(F)cc1, C10H11FO2Si

Vibrational wavenumbers, cm⁻¹: 14, 28, 36, 92, 116, 131, 140, 180, 268, 302, 329, 378, 401, 421, 424, 443, 482, 527, 584, 645, 657, 684, 717, 724, 794, 815, 828, 833, 855, 878, 908, 916, 935, 954, 958, 963, 968, 980, 1035, 1107, 1138, 1153, 1178, 1223, 1251, 1267, 1307, 1321, 1340, 1392, 1430, 1450, 1477, 1552, 1621, 1644, 1658, 1676, 2267, 2277, 2277, 3058, 3123, 3179, 3183, 3208, 3217, 3217, 3296
Zero-point energy: 483 kJ/mol
Entropy at 298.15 K (vibrations below 60 cm^-1 counted as 60): 492.9 J/(mol K)
Rotational constants (GHz): 0.991, 0.287, 0.253

25
O=C(/C=C(\O)[SiH3])Cc1ccc(F)cc1
C -0.12 3.37 1.10
C 0.08 3.21 -0.26
H 0.95 -2.24 -2.36
C -1.74 -0.07 -0.86
H -0.09 -1.45 0.81
C 1.19 -2.48 -0.52
H 0.64 3.95 -0.81
H -2.28 0.20 -1.76
H 1.69 -2.95 2.11
O 1.56 -2.75 -1.78
H -1.93 0.62 1.78
H -0.31 1.95 -1.95
O -0.36 -1.17 -2.47
H 2.12 -4.80 0.61
H 3.63 -2.92 0.66
C -1.19 1.15 -0.16
H -2.41 -0.61 -0.19
H -0.96 2.62 2.91
C -0.61 -1.00 -1.27
Si 2.22 -3.34 0.79
C -0.46 2.10 -0.89
C 0.16 -1.64 -0.23
C -0.83 2.45 1.85
C -1.37 1.34 1.20
F 0.40 4.45 1.71